Calculated geometry (gas phase, Å, at the energy minimum)

COc1ccc2c(C(C)C)c[nH]c2c1, C12H15NO

Rotational constants (GHz): 1.802, 0.373, 0.321

29
COc1ccc2c(C(C)C)c[nH]c2c1 C12H15NO
H 0.2364 2.4891 2.1390
C -0.1842 -3.0907 -1.1343
H 2.5778 -3.0727 -1.2561
H 1.9120 -3.3799 -2.8554
C -1.4203 0.2561 -0.6242
H 0.2743 -3.5797 -0.2738
C 0.7456 -2.0006 -1.6717
H -3.1619 1.4635 -0.2783
C -1.8252 3.8388 2.5223
N 1.7702 0.4417 0.9284
H -2.6208 4.5099 2.8281
H 3.0098 -1.0749 0.0730
H -0.3756 -3.8462 -1.8971
C 2.0357 -0.6180 0.0790
C 0.4755 0.8505 0.7461
H 2.4238 0.8445 1.5708
O -2.3700 3.0164 1.5136
H 2.7386 -1.8533 -2.5256
C -0.2311 1.8795 1.3809
C 0.9230 -0.9090 -0.6602
C 2.0738 -2.6069 -2.1049
C -0.0882 0.0275 -0.2445
C -1.5454 2.0661 0.9873
H -1.1388 -2.6769 -0.8123
C -2.1344 1.2629 -0.0124
H 0.2693 -1.5592 -2.5534
H -1.8884 -0.3479 -1.3900
H -0.9826 4.4220 2.1451
H -1.4990 3.2476 3.3806

COc1ccc2c(CO)c[nH]c2c1, C10H11NO2

Rotational constants (GHz): 1.885, 0.472, 0.388

24
COc1ccc2c(CO)c[nH]c2c1 C10H11NO2
H -1.9782 1.7513 -1.2972
H -3.1269 -2.8156 0.2730
C 0.6395 -1.6619 0.9332
H -3.2412 -1.9213 1.8097
H 1.0993 -2.4842 1.4618
H 2.4708 -0.6426 0.5082
H 2.6476 2.9304 -1.7387
C 0.7480 0.4022 -0.2786
C 0.0857 2.2289 -1.4087
H 2.6472 2.8021 0.6807
C 1.3953 -0.6433 0.3984
C 2.6134 2.0407 -1.1031
C -0.6525 0.3778 -0.3779
C -1.4406 -0.6477 0.1598
N -1.0356 1.5003 -1.0711
C 1.2040 1.5905 -0.9480
H -2.5152 -0.6354 0.0619
O -1.3814 -2.7364 1.3904
H 3.2153 1.2686 -1.5814
C -2.7898 -2.7818 1.3113
C -0.7674 -1.6655 0.8141
H -0.0017 3.1483 -1.9621
H -3.0903 -3.6924 1.8180
O 3.2548 2.2873 0.1461

COc1ccc2c(Cc3ccccc3)c[nH]c2c1, C16H15NO

Rotational constants (GHz): 1.600, 0.169, 0.161

33
COc1ccc2c(Cc3ccccc3)c[nH]c2c1 C16H15NO
C -1.1450 0.7475 -3.3931
O 2.7585 0.4487 4.3674
C -1.2008 0.1705 0.0167
C 0.1651 0.3212 1.7919
H 3.9354 -0.1650 2.2522
H -2.5590 1.7210 -4.6782
C 2.3203 -0.2071 0.8371
H 1.5046 1.7456 5.3907
C 1.9985 0.7787 5.5094
H -3.8421 -0.3480 -5.1308
H -1.1613 -2.5392 -2.6080
H -2.1401 0.2103 -0.5072
C 2.0760 0.3137 3.1946
C -0.7369 -0.4483 -2.8028
H 1.2481 0.0136 5.7192
C 0.4346 -0.4732 -1.8595
H -3.1330 -2.4813 -4.0939
C -2.9790 -0.3756 -4.4810
N -1.1343 0.4382 1.3719
H 0.0842 0.7650 3.9086
H 0.8919 -1.4661 -1.8715
H 2.7008 0.8314 6.3347
C -2.2575 0.7864 -4.2263
H 1.2007 0.2243 -2.2090
C 0.9384 -0.0284 0.6707
C -2.5805 -1.5731 -3.8978
C 0.7090 0.4982 3.0700
H -1.9151 0.6774 1.9511
H 2.9481 -0.4771 -0.0015
C -1.4677 -1.6060 -3.0631
C 2.8760 -0.0357 2.0861
C 0.0482 -0.1206 -0.4542
H -0.5861 1.6532 -3.1945

COc1ccc2c(F)c[nH]c2c1, C9H8FNO

Rotational constants (GHz): 2.430, 0.580, 0.470

20
COc1ccc2c(F)c[nH]c2c1 C9H8FNO
C 0.9684 -0.7656 0.6417
H 0.0279 -3.1562 1.4087
H 1.5983 2.5856 0.6189
C -0.7701 0.3915 -0.4818
H 0.8969 -3.3243 -0.1376
C 1.6251 0.4640 0.8767
H 2.5620 0.4367 1.4131
H -0.7486 -1.7564 -0.2225
C -0.9758 2.6034 -0.8529
H -2.5780 -0.0648 -1.4782
O 1.6189 -1.8550 1.1349
C -0.2351 -0.8255 -0.0376
C 1.0891 1.6506 0.4359
C -2.0597 1.9925 -1.4027
C -0.1310 1.6245 -0.2578
C 1.0068 -3.1100 0.9273
H 1.6660 -3.8445 1.3774
H -2.8991 2.4048 -1.9305
F -0.7324 3.9166 -0.8635
N -1.9297 0.6323 -1.1694

COc1ccc2c(OC)c[nH]c2c1, C10H11NO2

Rotational constants (GHz): 2.369, 0.439, 0.372

24
COc1ccc2c(OC)c[nH]c2c1 C10H11NO2
C -1.0996 1.7252 1.2654
H -0.4834 0.2536 -2.5671
H 0.9555 -0.4553 -4.1941
C 0.6012 -1.4712 -4.0077
H 0.9854 -2.1347 -4.7752
H -0.4905 -1.4825 -4.0307
C -0.3286 0.7486 1.8357
C 1.2583 -1.8171 -0.4573
C 0.7329 -1.2850 -1.6559
H -0.2588 2.4871 3.7885
H 1.3830 -1.6441 1.6716
C 0.9786 -1.2341 0.7572
H -1.6917 1.4427 3.9610
C 0.1601 -0.0963 0.7899
C -0.0770 -0.1627 -1.6582
O -0.0233 0.5369 3.1382
H -1.5977 2.0878 -0.7721
H -1.6399 2.5434 1.7038
H -0.2818 1.2033 5.0209
N -1.1082 1.5177 -0.1115
C -0.6012 1.4759 4.0208
O 1.0920 -1.9657 -2.7808
H 1.8860 -2.6931 -0.5298
C -0.3512 0.4197 -0.4128

COc1ccc2c(S)c[nH]c2c1, C9H9NOS

Rotational constants (GHz): 2.081, 0.458, 0.377

21
COc1ccc2c(S)c[nH]c2c1 C9H9NOS
H -0.8929 0.3283 -2.3547
C -0.4886 0.1620 -1.3665
H -0.6268 3.0169 -1.4782
H 0.9771 -0.5443 2.1949
H -1.0079 -3.6814 -0.5196
C -0.2617 -1.1342 -0.9249
N -0.2876 2.5571 -0.6554
H -0.7239 -4.0716 -2.2292
C 0.5312 2.2574 1.4080
C -0.4009 -3.4545 -1.3977
C 0.2651 -1.3897 0.3551
H 0.6473 -3.6645 -1.1772
H 0.1319 4.2639 0.5702
C 0.1368 3.1913 0.4904
S 1.2309 2.6048 2.9764
O -0.5819 -2.1167 -1.8155
H 0.4409 -2.4031 0.6787
C 0.5679 -0.3443 1.2141
C 0.3461 0.9675 0.7985
C -0.1766 1.1959 -0.4912
H 0.1737 2.2592 3.7237